## Enthalpies of homolysis (computed, gas phase, 298.15 K, some bonds left out, from a machine-learned potential, ±0.5 kcal/mol)

### CCC=COC(C)=O

{"bond": "C-H", "radicals_formed": "CCC=[C]OC(C)=O + hydrogen atom ([H])", "enthalpy_of_homolysis_kcal_per_mol": 114.1}
{"bond": "C-H", "radicals_formed": "CC[C]=COC(C)=O + hydrogen atom ([H])", "enthalpy_of_homolysis_kcal_per_mol": 110.9}
{"bond": "C-C", "radicals_formed": "ethyl radical ([CH2]C) + [CH]=COC(C)=O", "enthalpy_of_homolysis_kcal_per_mol": 102.8}
{"bond": "C-H", "radicals_formed": "[CH2]CC=COC(C)=O + hydrogen atom ([H])", "enthalpy_of_homolysis_kcal_per_mol": 101.7}
{"bond": "C-O", "radicals_formed": "[CH]=CCC + CC([O])=O", "enthalpy_of_homolysis_kcal_per_mol": 100.6}
{"bond": "C-H", "radicals_formed": "[CH2]C(=O)OC=CCC + hydrogen atom ([H])", "enthalpy_of_homolysis_kcal_per_mol": 98.3}
{"bond": "C-C", "radicals_formed": "CCC=CO[C]=O + methyl radical ([CH3])", "enthalpy_of_homolysis_kcal_per_mol": 94.5}
{"bond": "C-H", "radicals_formed": "C[CH]C=COC(C)=O + hydrogen atom ([H])", "enthalpy_of_homolysis_kcal_per_mol": 84.3}
{"bond": "C-C", "radicals_formed": "methyl radical ([CH3]) + [CH2]C=COC(C)=O", "enthalpy_of_homolysis_kcal_per_mol": 73.9}
{"bond": "C-O", "radicals_formed": "CCC=C[O] + acetyl radical (C[C]=O)", "enthalpy_of_homolysis_kcal_per_mol": 73.3}

### NCc1cc(F)n[nH]1

{"bond": "C-F", "radicals_formed": "NCc1c[c]n[nH]1 + fluorine atom ([F])", "enthalpy_of_homolysis_kcal_per_mol": 129.6}
{"bond": "C-H", "radicals_formed": "NCc1[c]c(F)n[nH]1 + hydrogen atom ([H])", "enthalpy_of_homolysis_kcal_per_mol": 122.0}
{"bond": "C-C", "radicals_formed": "[CH2]N + Fc1c[c][nH]n1", "enthalpy_of_homolysis_kcal_per_mol": 104.8}
{"bond": "N-H", "radicals_formed": "NCC1=CC(F)=N[N]1 + hydrogen atom ([H])", "enthalpy_of_homolysis_kcal_per_mol": 104.2}
{"bond": "N-H", "radicals_formed": "[NH]Cc1cc(F)n[nH]1 + hydrogen atom ([H])", "enthalpy_of_homolysis_kcal_per_mol": 100.4}
{"bond": "C-H", "radicals_formed": "N[CH]c1cc(F)n[nH]1 + hydrogen atom ([H])", "enthalpy_of_homolysis_kcal_per_mol": 83.7}
{"bond": "C-N", "radicals_formed": "amino radical ([NH2]) + [CH2]c1cc(F)n[nH]1", "enthalpy_of_homolysis_kcal_per_mol": 74.9}

### NC(Cl)Cl

{"bond": "N-H", "radicals_formed": "[NH]C(Cl)Cl + hydrogen atom ([H])", "enthalpy_of_homolysis_kcal_per_mol": 103.7}
{"bond": "C-H", "radicals_formed": "N[C](Cl)Cl + hydrogen atom ([H])", "enthalpy_of_homolysis_kcal_per_mol": 92.8}
{"bond": "C-N", "radicals_formed": "amino radical ([NH2]) + Cl[CH]Cl", "enthalpy_of_homolysis_kcal_per_mol": 86.9}
{"bond": "C-Cl", "radicals_formed": "N[CH]Cl + chlorine atom ([Cl])", "enthalpy_of_homolysis_kcal_per_mol": 77.0}

### NCCCCC(=O)O

{"bond": "C-O", "radicals_formed": "NCCCC[C]=O + hydroxyl radical ([OH])", "enthalpy_of_homolysis_kcal_per_mol": 109.6}
{"bond": "O-H", "radicals_formed": "NCCCCC([O])=O + hydrogen atom ([H])", "enthalpy_of_homolysis_kcal_per_mol": 109.3}
{"bond": "C-H", "radicals_formed": "NC[CH]CCC(=O)O + hydrogen atom ([H])", "enthalpy_of_homolysis_kcal_per_mol": 99.5}
{"bond": "N-H", "radicals_formed": "[NH]CCCCC(=O)O + hydrogen atom ([H])", "enthalpy_of_homolysis_kcal_per_mol": 99.3}
{"bond": "C-H", "radicals_formed": "NCC[CH]CC(=O)O + hydrogen atom ([H])", "enthalpy_of_homolysis_kcal_per_mol": 97.8}
{"bond": "C-H", "radicals_formed": "NCCC[CH]C(=O)O + hydrogen atom ([H])", "enthalpy_of_homolysis_kcal_per_mol": 94.4}
{"bond": "C-C", "radicals_formed": "[CH2]CCCN + O=[C]O", "enthalpy_of_homolysis_kcal_per_mol": 93.6}
{"bond": "C-H", "radicals_formed": "N[CH]CCCC(=O)O + hydrogen atom ([H])", "enthalpy_of_homolysis_kcal_per_mol": 91.2}
{"bond": "C-C", "radicals_formed": "[CH2]CN + [CH2]CC(=O)O", "enthalpy_of_homolysis_kcal_per_mol": 89.7}
{"bond": "C-C", "radicals_formed": "[CH2]CCN + [CH2]C(=O)O", "enthalpy_of_homolysis_kcal_per_mol": 86.2}
{"bond": "C-N", "radicals_formed": "amino radical ([NH2]) + [CH2]CCCC(=O)O", "enthalpy_of_homolysis_kcal_per_mol": 85.6}
{"bond": "C-C", "radicals_formed": "[CH2]N + [CH2]CCC(=O)O", "enthalpy_of_homolysis_kcal_per_mol": 82.3}

### CCCC(=O)C(N)=O

{"bond": "N-H", "radicals_formed": "CCCC(=O)C([NH])=O + hydrogen atom ([H])", "enthalpy_of_homolysis_kcal_per_mol": 117.0}
{"bond": "C-H", "radicals_formed": "[CH2]CCC(=O)C(N)=O + hydrogen atom ([H])", "enthalpy_of_homolysis_kcal_per_mol": 101.6}
{"bond": "C-N", "radicals_formed": "CCCC(=O)[C]=O + amino radical ([NH2])", "enthalpy_of_homolysis_kcal_per_mol": 101.3}
{"bond": "C-H", "radicals_formed": "C[CH]CC(=O)C(N)=O + hydrogen atom ([H])", "enthalpy_of_homolysis_kcal_per_mol": 98.4}
{"bond": "C-H", "radicals_formed": "CC[CH]C(=O)C(N)=O + hydrogen atom ([H])", "enthalpy_of_homolysis_kcal_per_mol": 89.8}
{"bond": "C-C", "radicals_formed": "methyl radical ([CH3]) + [CH2]CC(=O)C(N)=O", "enthalpy_of_homolysis_kcal_per_mol": 89.5}
{"bond": "C-C", "radicals_formed": "[CH2]CC + NC(=O)[C]=O", "enthalpy_of_homolysis_kcal_per_mol": 89.3}
{"bond": "C-C", "radicals_formed": "ethyl radical ([CH2]C) + [CH2]C(=O)C(N)=O", "enthalpy_of_homolysis_kcal_per_mol": 82.0}
{"bond": "C-C", "radicals_formed": "CCC[C]=O + N[C]=O", "enthalpy_of_homolysis_kcal_per_mol": 79.8}

### C=CC=NS(C)=O

{"bond": "C-H", "radicals_formed": "[CH]=CC=NS(C)=O + hydrogen atom ([H])", "enthalpy_of_homolysis_kcal_per_mol": 112.3}
{"bond": "C-H", "radicals_formed": "C=[C]C=NS(C)=O + hydrogen atom ([H])", "enthalpy_of_homolysis_kcal_per_mol": 104.9}
{"bond": "C-H", "radicals_formed": "[CH2]S(=O)N=CC=C + hydrogen atom ([H])", "enthalpy_of_homolysis_kcal_per_mol": 103.2}
{"bond": "C-S", "radicals_formed": "C=CC=N[S]=O + methyl radical ([CH3])", "enthalpy_of_homolysis_kcal_per_mol": 52.1}
{"bond": "N-S", "radicals_formed": "C=CC=[N] + C[S]=O", "enthalpy_of_homolysis_kcal_per_mol": 49.5}